## Tautomers, computed (gas phase, 298.15 K, from a machine-learned potential, ±0.5 kcal/mol)

tautomer A	tautomer B	ΔH (A to B) (kcal/mol)	ΔG (A to B) (kcal/mol)	B at equilibrium (%)
C#CC1=C(O)OC(SC)C1	C#CC1CC(SC)OC1=O	-15.9	-15.8	>99
CN(C=[N+]([O-])O)C(O)=CO	CN(C[N+](=O)[O-])C(=O)CO	-37.2	-37.0	>99
CN(C=[N+]([O-])O)C(O)C=O	CN(C[N+](=O)[O-])C(=O)CO	-27.3	-27.5	>99
CN(C[N+](=O)[O-])C(O)C=O	CN(C[N+](=O)[O-])C(=O)CO	-18.6	-18.7	>99
CN(C[N+](=O)[O-])C(O)=CO	CN(C[N+](=O)[O-])C(=O)CO	-23.3	-23.7	>99
CCc1cc(N=CC2=CC=NC(=N)C2)cnc1C=NO	CCc1cc(N=Cc2ccnc(N)c2)cnc1C=NO	-26.4	-26.2	>99
CCC1=CC(=NC=C2CC=NC(=N)C2)C=NC1=CN=O	CCc1cc(N=Cc2ccnc(N)c2)cnc1C=NO	-64.5	-64.3	>99
CCc1cc(N=Cc2cc[nH]c(=N)c2)cnc1C=NO	CCc1cc(N=Cc2ccnc(N)c2)cnc1C=NO	-14.7	-14.8	>99